Electron affinities of radicals, computed (gas phase, 298.15 K, ±0.02 eV)

radical	anion	electron affinity (eV)
CN(C)[N]C(=S)NCF	CN(C)[N-]C(=S)NCF	2.395
CC(C)NC([NH])=S	CC(C)NC([NH-])=S	2.752
CC(C)[N]C(N)=S	CC(C)[N-]C(N)=S	2.839
CC[N]C(=S)NCF	CC[N-]C(=S)NCF	3.054
CN(C)NC(=S)[N]CF	CN(C)NC(=S)[N-]CF	3.076
CCNC(=S)[N]CF	CCNC(=S)[N-]CF	3.176
CCNC(=S)[N]C(=O)O	CCNC(=S)[N-]C(=O)O	3.283
CC[N]C(=S)NC(=O)O	CC[N-]C(=S)NC(=O)O	3.832
CCNC(=S)NC([O])=O	CCNC(=S)NC(=O)[O-]	4.015